Calculated isomers (gas phase, 298.15 K)

**C11H20BBrO2S (±0.3 kcal/mol)**

isomer: ΔH relative to the lowest isomer listed (kcal/mol)
- CS[C@@H]1CCC[C@H]2[C@@H]1CC[C@@H](Br)[C@@H]2B(O)O: 3.4
- CS[C@@H]1CCC[C@@H]2[C@H]1CC[C@H](Br)[C@H]2B(O)O: 1.7
- CS[C@@H]1CCC[C@@H]2[C@H]1CC[C@@H](Br)[C@@H]2B(O)O: 0.2
- CS[C@@H]1CCC[C@@H]2[C@@H]1CC[C@H](Br)[C@H]2B(O)O: 0.0

**C3H6BrNO (±0.16 kcal/mol)**

- N/C=C(/O)CBr: 4.7
- N/C=C(\O)CBr: 0.0

**C7H11NO2 (±0.2 kcal/mol)**

- C=CO[C@@H](N)/C=C\[C@H]1CO1: 2.0
- C=CO[C@@H](N)/C=C\[C@@H]1CO1: 1.5
- C=CO[C@@H](N)/C=C/[C@@H]1CO1: 0.5
- C=CO[C@@H](N)/C=C/[C@H]1CO1: 0.0

**C6H13N3O2 (±0.2 kcal/mol)**

- CCO/C(=N\O)C1CNNC1: 3.2
- CCO/C(=N/O)C1CNNC1: 0.0

**C14H24BrNO3S2 (±0.3 kcal/mol)**

- CC(C)[C@@]12SCC[C@@](O)(CCO)[C@@]1(C(N)=O)CSC[C@@H]2Br: 12.4
- CC(C)[C@@]12SCC[C@](O)(CCO)[C@@]1(C(N)=O)CSC[C@@H]2Br: 7.4
- CC(C)[C@@]12SCC[C@@](O)(CCO)[C@]1(C(N)=O)CSC[C@@H]2Br: 1.3
- CC(C)[C@@]12SCC[C@@](O)(CCO)[C@]1(C(N)=O)CSC[C@H]2Br: 0.0

**C9H14O2S (±0.2 kcal/mol)**

- CCC[C@@H](O)[C@H](O)c1cccs1: 0.4
- CCC[C@@H](O)[C@@H](O)c1cccs1: 0.0

**C17H27N3O2S (±0.3 kcal/mol)**

- CCC[C@@H](CCN)CO[C@@]1(C#Cc2cnsc2)NCC[C@@H]1OC: 1.5
- CCC[C@@H](CCN)CO[C@@]1(C#Cc2cnsc2)NCC[C@H]1OC: 1.4
- CCC[C@@H](CCN)CO[C@]1(C#Cc2cnsc2)NCC[C@H]1OC: 1.1
- CCC[C@@H](CCN)CO[C@]1(C#Cc2cnsc2)NCC[C@@H]1OC: 0.0

**C19H26O (±0.3 kcal/mol)**

- CC[C@@H]1CCCC[C@@H]1C(=O)[C@@H]1CCc2ccccc2C1: 1.9
- CC[C@@H]1CCCC[C@@H]1C(=O)[C@H]1CCc2ccccc2C1: 1.7
- CC[C@@H]1CCCC[C@H]1C(=O)[C@@H]1CCc2ccccc2C1: 1.2
- CC[C@@H]1CCCC[C@H]1C(=O)[C@H]1CCc2ccccc2C1: 0.0